Computed electron affinities of radicals (isolated molecules, 298.15 K, from a machine-learned potential, ±0.02 eV)

radical,anion,electron affinity (eV)
O=C[C]1CCC(C=O)CC1,O=C[C-]1CCC(C=O)CC1,1.889
O=C[C]1CCC(CCl)CC1,O=C[C-]1CCC(CCl)CC1,1.808
O=C[C]1CCCCC1,O=C[C-]1CCCCC1,1.589
[O]C1CCC([N+](=O)[O-])CC1,O=[N+]([O-])C1CCC([O-])CC1,2.471
[O]C1CCC(C(F)(F)F)CC1,[O-]C1CCC(C(F)(F)F)CC1,2.290
[O]C1CCC(C2CCC2)CC1,[O-]C1CCC(C2CCC2)CC1,1.984
[O]C1CCC(Cc2ccccc2)CC1,[O-]C1CCC(Cc2ccccc2)CC1,2.037
[O]C1CCC(c2cccs2)CC1,[O-]C1CCC(c2cccs2)CC1,2.128